Computed reaction thermochemistry (isolated molecules, 298.15 K, ±2 kJ/mol):

reaction: reaction enthalpy (kJ/mol)
C=C(SC)C1CC1 + chlorine (ClCl) → C=C(SC)C1CC1Cl + hydrogen chloride (Cl): -115.4
C=C(SC)C1CC1 + hydrogen chloride (Cl) → CSC(CCl)C1CC1: -49.2
C=C(SC)C1CC1 + hydrogen bromide (Br) → CSC(CBr)C1CC1: -59.3
C=C(SC)C1CC1 + hydrogen ([H][H]) → C=C(CCC)SC: -148.6
C=C(SC)C1CC1 + hydrogen bromide (Br) → CSC(C)(Br)C1CC1: -70.9
C=C(SC)C1CC1 + 1,3-butadiene (C=CC=C) → CSC1(C2CC2)CC=CCC1: -152.8
C=C(SC)C1CC1 + chlorine (ClCl) → C=C(SCCl)C1CC1 + hydrogen chloride (Cl): -113.5
C=C(SC)C1CC1 + bromine (BrBr) → CSC(Br)(CBr)C1CC1: -106.8
C=CC(=CCN)C1CC1 + bromine (BrBr) → NCC=C(C(Br)CBr)C1CC1: -115.0
C=CC(=CCN)C1CC1 + hydrogen bromide (Br) → CC(Br)C(=CCN)C1CC1: -67.0
C=CC(=CCN)C1CC1 + 1,3-butadiene (C=CC=C) → C=CC1(C2CC2)CC=CCC1CN: -138.9
C=CC(=CCN)C1CC1 + water (O) → NCC=C(CCO)C1CC1: -24.2
C=CC(=CCN)C1CC1 + methane (C) → C=CC(=CC)C1CC1 + methylamine (CN): 15.6
C=CC(=CCN)C1CC1 + chlorine (ClCl) → C=CC(=CC(N)Cl)C1CC1 + hydrogen chloride (Cl): -150.5
C=CC(=CCN)C1CC1 + ethylene (C=C) → NCC1CCCC=C1C1CC1: -173.6
C=CC(=CCN)C1CC1 + hydrogen ([H][H]) → C=CC(CCN)C1CC1: -105.4